# Conformers (computed, isolated molecules, atoms numbered as in the SMILES, hydrogens last, machine-learned potential, ±0.1 kcal/mol)

## COC(=O)[C@H]1CCOC[C@@H](N)O1

conformer: shape, ΔE (kcal/mol)
1: C1-O2-C3-O4 -1°; O2-C3-C5-C6 -172°; C9-C10-N11-H24 -178°, 0.00
2: C1-O2-C3-O4 0°; O2-C3-C5-C6 57°; C9-C10-N11-H24 64°, 0.10
3: C1-O2-C3-O4 -1°; O2-C3-C5-C6 53°; C9-C10-N11-H24 72°; hydrogen bond N11-H···O4 2.20 Å, 0.38
4: C1-O2-C3-O4 1°; O2-C3-C5-C6 -96°; C9-C10-N11-H24 -177°, 1.98
5: C1-O2-C3-O4 0°; O2-C3-C5-C6 -147°; C9-C10-N11-H24 75°, 2.04

## COC(=O)[C@H]1CCOC[C@H]1CCONc1ccccc1

1: C1-O2-C3-O4 -5°; O2-C3-C5-C6 165°; C9-C10-C11-C12 -107°; C10-C11-C12-O13 -71°; C11-C12-O13-N14 176°; C3 on C5 equatorial; C11 on C10 axial, 0.00
2: C1-O2-C3-O4 2°; O2-C3-C5-C6 -5°; C9-C10-C11-C12 -178°; C10-C11-C12-O13 57°; C11-C12-O13-N14 -159°; C3 on C5 equatorial; C11 on C10 axial; hydrogen bond N14-H···O4 2.28 Å, 0.83
3: C1-O2-C3-O4 5°; O2-C3-C5-C6 4°; C9-C10-C11-C12 -170°; C10-C11-C12-O13 -71°; C11-C12-O13-N14 -65°; C3 on C5 equatorial; C11 on C10 axial, 0.87
4: C1-O2-C3-O4 -1°; O2-C3-C5-C6 179°; C9-C10-C11-C12 -62°; C10-C11-C12-O13 -169°; C11-C12-O13-N14 -179°; C3 on C5 equatorial; C11 on C10 axial, 1.55
5: C1-O2-C3-O4 -1°; O2-C3-C5-C6 24°; C9-C10-C11-C12 -81°; C10-C11-C12-O13 176°; C11-C12-O13-N14 -177°; C3 on C5 equatorial; C11 on C10 axial, 1.97

## COC(=O)[C@H]1CCOC[C@H]1/N=C\c1cncnn1

1: C1-O2-C3-O4 -4°; O2-C3-C5-C6 129°; C9-C10-N11-C12 -109°; N11-C12-C13-C14 41°; C3 on C5 axial; N11 on C10 equatorial, 0.00
2: C1-O2-C3-O4 -4°; O2-C3-C5-C6 125°; C9-C10-N11-C12 -95°; N11-C12-C13-C14 -158°; C3 on C5 axial; N11 on C10 equatorial, 0.03
3: C1-O2-C3-O4 -4°; O2-C3-C5-C6 135°; C9-C10-N11-C12 -128°; N11-C12-C13-C14 -43°; C3 on C5 axial; N11 on C10 equatorial, 0.27
4: C1-O2-C3-O4 0°; O2-C3-C5-C6 38°; C9-C10-N11-C12 -105°; N11-C12-C13-C14 -53°, 2.09

## COC(=O)[C@H]1CCOC[C@@H]1/N=C/c1cncnn1

1: C1-O2-C3-O4 0°; O2-C3-C5-C6 -80°; C9-C10-N11-C12 127°; N11-C12-C13-C14 1°; C3 on C5 equatorial; N11 on C10 equatorial, 0.00
2: C1-O2-C3-O4 0°; O2-C3-C5-C6 53°; C9-C10-N11-C12 114°; N11-C12-C13-C14 4°; C3 on C5 axial; N11 on C10 axial, 2.18
3: C1-O2-C3-O4 0°; O2-C3-C5-C6 -175°; C9-C10-N11-C12 116°; N11-C12-C13-C14 3°; C3 on C5 axial; N11 on C10 axial, 2.48
4: C1-O2-C3-O4 0°; O2-C3-C5-C6 -74°; C9-C10-N11-C12 -115°; N11-C12-C13-C14 1°; C3 on C5 equatorial; N11 on C10 equatorial, 2.63
5: C1-O2-C3-O4 1°; O2-C3-C5-C6 81°; C9-C10-N11-C12 129°; N11-C12-C13-C14 -175°; C3 on C5 equatorial; N11 on C10 equatorial, 3.85

## COC(=O)[C@H]1CCS[C@H]([P@@](C)C/C=C/O)O1

1: C1-O2-C3-O4 -2°; O2-C3-C5-C6 58°; S8-C9-P10-C11 72°; C9-P10-C12-C13 88°; P10-C12-C13-C14 -105°; C3 on C5 equatorial; P10 on C9 axial, 0.00
2: C1-O2-C3-O4 0°; O2-C3-C5-C6 62°; S8-C9-P10-C11 77°; C9-P10-C12-C13 -38°; P10-C12-C13-C14 -105°; C3 on C5 equatorial; P10 on C9 axial, 1.51
3: C1-O2-C3-O4 0°; O2-C3-C5-C6 -157°; S8-C9-P10-C11 -169°; C9-P10-C12-C13 -61°; P10-C12-C13-C14 -111°; C3 on C5 axial; P10 on C9 equatorial, 1.91
4: C1-O2-C3-O4 -2°; O2-C3-C5-C6 -171°; S8-C9-P10-C11 77°; C9-P10-C12-C13 -41°; P10-C12-C13-C14 -105°; C3 on C5 equatorial; P10 on C9 axial, 2.53
5: C1-O2-C3-O4 0°; O2-C3-C5-C6 67°; S8-C9-P10-C11 -54°; C9-P10-C12-C13 61°; P10-C12-C13-C14 104°; C3 on C5 axial; P10 on C9 equatorial, 2.98

## COC(=O)[C@H]1CCS[C@@H]([P@](C)C/C=C/O)O1

1: C1-O2-C3-O4 1°; O2-C3-C5-C6 80°; S8-C9-P10-C11 173°; C9-P10-C12-C13 46°; P10-C12-C13-C14 96°; C3 on C5 equatorial; P10 on C9 equatorial; hydrogen bond O15-H···O4 2.12 Å, 0.00
2: C1-O2-C3-O4 0°; O2-C3-C5-C6 -113°; S8-C9-P10-C11 -170°; C9-P10-C12-C13 -72°; P10-C12-C13-C14 -110°; C3 on C5 equatorial; P10 on C9 equatorial, 2.35
3: C1-O2-C3-O4 1°; O2-C3-C5-C6 66°; S8-C9-P10-C11 177°; C9-P10-C12-C13 172°; P10-C12-C13-C14 -114°; C3 on C5 equatorial; P10 on C9 equatorial, 2.45
4: C1-O2-C3-O4 0°; O2-C3-C5-C6 55°; S8-C9-P10-C11 -77°; C9-P10-C12-C13 -83°; P10-C12-C13-C14 -115°; C3 on C5 equatorial; P10 on C9 equatorial, 2.59
5: C1-O2-C3-O4 -1°; O2-C3-C5-C6 -151°; S8-C9-P10-C11 176°; C9-P10-C12-C13 166°; P10-C12-C13-C14 106°; C3 on C5 equatorial; P10 on C9 equatorial, 3.24